## Effects of one substituent (computed, isolated molecules, 298.15 K, ±1.9 kJ/mol)

### Bond dissociation enthalpy

{"substituent": "4-methoxyphenyl", "molecule": "COc1ccc(C2CC(=O)OC2=O)cc1", "product": "COc1ccc([C]2CC(=O)OC2=O)cc1 + [H]", "bond_dissociation_enthalpy_kj_per_mol": 327.5}
{"substituent": "4-chlorophenyl", "molecule": "O=C1CC(c2ccc(Cl)cc2)C(=O)O1", "product": "O=C1C[C](c2ccc(Cl)cc2)C(=O)O1 + [H]", "bond_dissociation_enthalpy_kj_per_mol": 332.9}
{"substituent": "4-fluorophenyl", "molecule": "O=C1CC(c2ccc(F)cc2)C(=O)O1", "product": "O=C1C[C](c2ccc(F)cc2)C(=O)O1 + [H]", "bond_dissociation_enthalpy_kj_per_mol": 333.2}
{"substituent": "ethynyl", "molecule": "C#CC1CC(=O)OC1=O", "product": "C#C[C]1CC(=O)OC1=O + [H]", "bond_dissociation_enthalpy_kj_per_mol": 344.2}
{"substituent": "formyl", "molecule": "O=CC1CC(=O)OC1=O", "product": "O=C[C]1CC(=O)OC1=O + [H]", "bond_dissociation_enthalpy_kj_per_mol": 370.7}
{"substituent": "chloro", "molecule": "O=C1CC(Cl)C(=O)O1", "product": "O=C1C[C](Cl)C(=O)O1 + [H]", "bond_dissociation_enthalpy_kj_per_mol": 371.0}
{"substituent": "methyl", "molecule": "CC1CC(=O)OC1=O", "product": "C[C]1CC(=O)OC1=O + [H]", "bond_dissociation_enthalpy_kj_per_mol": 374.9}
{"substituent": "tert-butyl", "molecule": "CC(C)(C)C1CC(=O)OC1=O", "product": "CC(C)(C)[C]1CC(=O)OC1=O + [H]", "bond_dissociation_enthalpy_kj_per_mol": 378.9}
{"substituent": "acetoxy", "molecule": "CC(=O)OC1CC(=O)OC1=O", "product": "CC(=O)O[C]1CC(=O)OC1=O + [H]", "bond_dissociation_enthalpy_kj_per_mol": 384.0}
{"substituent": "methoxymethyl", "molecule": "COCC1CC(=O)OC1=O", "product": "COC[C]1CC(=O)OC1=O + [H]", "bond_dissociation_enthalpy_kj_per_mol": 387.8}
{"substituent": "difluoromethyl", "molecule": "O=C1CC(C(F)F)C(=O)O1", "product": "O=C1C[C](C(F)F)C(=O)O1 + [H]", "bond_dissociation_enthalpy_kj_per_mol": 397.8}
{"substituent": "methylsulfonyl", "molecule": "CS(=O)(=O)C1CC(=O)OC1=O", "product": "CS(=O)(=O)[C]1CC(=O)OC1=O + [H]", "bond_dissociation_enthalpy_kj_per_mol": 403.5}

### Deprotonation enthalpy

{"substituent": "nitro", "molecule": "O=[N+]([O-])CCCCBr", "product": "O=[N+]([O-])[CH-]CCCBr", "deprotonation_enthalpy_kj_per_mol": 1465.1}
{"substituent": "formyl", "molecule": "O=CCCCCBr", "product": "O=C[CH-]CCCBr", "deprotonation_enthalpy_kj_per_mol": 1486.5}
{"substituent": "acetyl", "molecule": "CC(=O)CCCCBr", "product": "CC(=O)[CH-]CCCBr", "deprotonation_enthalpy_kj_per_mol": 1496.8}
{"substituent": "carboxy", "molecule": "O=C(O)CCCCBr", "product": "O=C(O)[CH-]CCCBr", "deprotonation_enthalpy_kj_per_mol": 1508.6}
{"substituent": "methylsulfonyl", "molecule": "CS(=O)(=O)CCCCBr", "product": "CS(=O)(=O)[CH-]CCCBr", "deprotonation_enthalpy_kj_per_mol": 1516.6}
{"substituent": "methoxycarbonyl", "molecule": "COC(=O)CCCCBr", "product": "COC(=O)[CH-]CCCBr", "deprotonation_enthalpy_kj_per_mol": 1535.0}
{"substituent": "cyano", "molecule": "N#CCCCCBr", "product": "N#C[CH-]CCCBr", "deprotonation_enthalpy_kj_per_mol": 1538.9}
{"substituent": "carbamoyl", "molecule": "NC(=O)CCCCBr", "product": "NC(=O)[CH-]CCCBr", "deprotonation_enthalpy_kj_per_mol": 1542.1}

{"substituent": "carboxy", "molecule": "NCC(=O)C(=O)O", "product": "N[CH-]C(=O)C(=O)O", "deprotonation_enthalpy_kj_per_mol": 1406.3}
{"substituent": "bromo", "molecule": "NCC(=O)Br", "product": "N[CH-]C(=O)Br", "deprotonation_enthalpy_kj_per_mol": 1451.9}
{"substituent": "chloro", "molecule": "NCC(=O)Cl", "product": "N[CH-]C(=O)Cl", "deprotonation_enthalpy_kj_per_mol": 1470.4}
{"substituent": "2-oxopropyl", "molecule": "CC(=O)CC(=O)CN", "product": "CC(=O)CC(=O)[CH-]N", "deprotonation_enthalpy_kj_per_mol": 1484.6}
{"substituent": "phenyl", "molecule": "NCC(=O)c1ccccc1", "product": "N[CH-]C(=O)c1ccccc1", "deprotonation_enthalpy_kj_per_mol": 1497.5}
{"substituent": "phenoxy", "molecule": "NCC(=O)Oc1ccccc1", "product": "N[CH-]C(=O)Oc1ccccc1", "deprotonation_enthalpy_kj_per_mol": 1510.5}
{"substituent": "methylthio", "molecule": "CSC(=O)CN", "product": "CSC(=O)[CH-]N", "deprotonation_enthalpy_kj_per_mol": 1511.2}
{"substituent": "allyl", "molecule": "C=CCC(=O)CN", "product": "C=CCC(=O)[CH-]N", "deprotonation_enthalpy_kj_per_mol": 1513.3}
{"substituent": "H", "molecule": "NCC=O", "product": "N[CH-]C=O", "deprotonation_enthalpy_kj_per_mol": 1521.7}
{"substituent": "cyclopropyl", "molecule": "NCC(=O)C1CC1", "product": "N[CH-]C(=O)C1CC1", "deprotonation_enthalpy_kj_per_mol": 1526.7}
{"substituent": "methoxy", "molecule": "COC(=O)CN", "product": "COC(=O)[CH-]N", "deprotonation_enthalpy_kj_per_mol": 1560.0}
{"substituent": "amino", "molecule": "NCC(N)=O", "product": "N[CH-]C(N)=O", "deprotonation_enthalpy_kj_per_mol": 1577.1}